Isomers (calculated, isolated molecules, 298.15 K):

C15H14N2O (±0.8 kcal/mol)

isomer: enthalpy above the lowest of these (kcal/mol)
NC(=O)/C=C/c1cccc(-c2ccc(N)cc2)c1: 0.0
OCc1nc2ccc(Cc3ccccc3)cc2[nH]1: 3.3
COc1ccc2nc(Cc3ccccc3)[nH]c2c1: 9.7
CC(=O)Nc1cccc(/C=C/c2ccncc2)c1: 10.1
Nc1ccc([C@H]2NC(=O)[C@H]2c2ccccc2)cc1: 11.9
N#Cc1ccc(COCc2ccc(N)cc2)cc1: 24.0

C6H12O2 (±0.18 kcal/mol)

C[C@H](CO)C[C@H]1CO1: 0.0
C[C@H](CO)C[C@@H]1CO1: 0.4

C12H12F3N (±0.7 kcal/mol)

Nc1ccc(/C=C(\C2CC2)C(F)(F)F)cc1: 0.0
C=CC[N@]1C[C@H]1c1ccc(C(F)(F)F)cc1: 15.2

C15H21N3O4 (±0.3 kcal/mol)

CC(C)(C)[C@H](Oc1ccc[nH]1)[C@H](O)Cc1ncc(C(=O)O)[nH]1: 0.0
CC(C)(C)[C@H](Oc1ccc[nH]1)[C@@H](O)Cc1ncc(C(=O)O)[nH]1: 1.4

C8H12F3NO2 (±0.6 kcal/mol)

C[C@H]1C[C@@H](C(F)(F)F)C[C@@H](C(N)=O)O1: 0.0
CC(=O)N[C@H]1CCC[C@@H](C(F)(F)F)O1: 8.0
O=C(O)[C@H]1CNCCC[C@@H]1C(F)(F)F: 8.7
COC(=O)C1CCN(C(F)(F)F)CC1: 12.4
CC(C)(C)CC(=O)/N=C/OC(F)(F)F: 23.3
C=C(C)CN(C)C(=O)COC(F)(F)F: 33.1
CN(CC1CC1)C(=O)COC(F)(F)F: 42.7
C=C[C@H](OC(=O)CN(C)C)C(F)(F)F: 43.4
C=CCC/C(=N\COC(F)(F)F)OC: 49.0
CN(CC=O)[C@H]1[C@@H](CO)[C@@H]1C(F)(F)F: 58.2
C=C[C@H](OC/C=C/CN)OC(F)(F)F: 60.1
CCO/N=C/[C@H]1CC[C@@H]1OC(F)(F)F: 79.1

C14H16O2 (±0.7 kcal/mol)

O=C(/C=C/Cc1ccccc1)OCC1CC1: 0.0
COc1ccc([C@@H]2C=C[C@H](CO)C=C2)cc1: 7.0
O=C(/C=C/Oc1ccccc1)CC1CCC1: 13.3
C=C(CO/C=C/Cc1ccccc1)[C@H]1CO1: 39.0